Calculated reaction enthalpies from bond strengths (gas phase, 298.15 K, bond dissociation enthalpies in kcal/mol, ±0.6 kcal/mol)

O=C(COc1ccccc1)OO[N+](=O)[O-] + O → O=C(CO)OO[N+](=O)[O-] + Oc1ccccc1: ΔH 1.0 kcal/mol
  broken: C-O in O=C(COc1ccccc1)OO[N+](=O)[O-] 59.0, O-H in O 118.6
  formed: C-O in O=C(CO)OO[N+](=O)[O-] 89.0, O-H in Oc1ccccc1 87.6

O=C(Cc1cccs1)OO[N+](=O)[O-] + ClCl → O=C(Cc1sccc1Cl)OO[N+](=O)[O-] + Cl: ΔH -28.5 kcal/mol
  broken: C-H in O=C(Cc1cccs1)OO[N+](=O)[O-] 115.8, Cl-Cl in ClCl 57.8
  formed: C-Cl in O=C(Cc1sccc1Cl)OO[N+](=O)[O-] 99.1, H-Cl in Cl 103.0